Computed positions (Å), a relaxed molecule. Atoms in no particular order

12
C4H5ClO2
O -0.491 -1.109 -0.115
C -1.068 -1.795 1.002
H 0.540 0.197 -1.965
H -0.320 -1.956 1.772
C 1.120 1.943 -0.919
Cl 1.808 2.776 -2.248
O -0.018 0.589 1.281
H -1.426 -2.739 0.609
C 0.008 0.101 0.178
C 0.579 0.733 -1.029
H -1.887 -1.214 1.416
H 1.154 2.474 0.020

Bonds of each atom but hydrogen, with their lengths:
O1: C2 1.432, C9 1.341
C2: O1 1.432, H4 1.086, H8 1.083, H11 1.086
C5: Cl6 1.713, C10 1.330, H12 1.079
Cl6: C5 1.713
O7: C9 1.206
C9: O1 1.341, O7 1.206, C10 1.477
C10: H3 1.079, C5 1.330, C9 1.477

Double bonds: C5=C10, O7=C9

SMILES: COC(=O)/C=C/Cl

Atoms in the order of the SMILES: C2, O1, C9, O7, C10, C5, Cl6